Electron affinities of radicals (computed, gas phase, 298.15 K, ±2 kJ/mol)

radical: anion | electron affinity (kJ/mol)
O=C(O)c1ccc([S])s1: O=C(O)c1ccc([S-])s1 | 274